## Calculated proton affinities (isolated molecules, 298.15 K, ±0.6 kcal/mol)

### CC(=O)OCN(C)C(=O)Cc1ccccc1

| ion formed | atom | proton affinity (kcal/mol) |
| --- | --- | --- |
| CC(=O)OCN(C)C(=[OH+])Cc1ccccc1 | O | 222.2 |

### O=C(OCCCO)OCOC(F)(F)F

| ion formed | atom | proton affinity (kcal/mol) |
| --- | --- | --- |
| OCCCOC(=[OH+])OCOC(F)(F)F | O | 205.3 |